Computed vibrations of CC(C)(CN(CNN)C(=O)c1ncc[nH]1)c1occ(B(O)O)c1F, C13H19BFN5O4 (isolated molecules, harmonic):

Vibrational wavenumbers, cm⁻¹: 19, 25, 37, 53, 64, 68, 86, 92, 100, 113, 123, 169, 189, 204, 224, 230, 235, 254, 273, 288, 291, 306, 315, 326, 351, 368, 384, 401, 429, 450, 484, 536, 542, 548, 565, 594, 607, 623, 633, 665, 678, 686, 690, 699, 721, 744, 764, 791, 825, 827, 855, 875, 910, 918, 941, 953, 957, 967, 988, 992, 1018, 1022, 1042, 1054, 1096, 1121, 1125, 1135, 1152, 1179, 1189, 1200, 1210, 1225, 1243, 1270, 1276, 1292, 1319, 1332, 1350, 1381, 1394, 1401, 1404, 1406, 1415, 1430, 1456, 1467, 1470, 1483, 1491, 1496, 1499, 1506, 1514, 1526, 1528, 1577, 1588, 1658, 1674, 1680, 3037, 3040, 3062, 3087, 3110, 3117, 3132, 3138, 3148, 3160, 3260, 3281, 3288, 3458, 3505, 3582, 3646, 3856, 3858
Zero-point energy: 9.367 eV
Entropy at 298.15 K (vibrations below 60 cm^-1 counted as 60): 669.3 J/(mol K)
Rotational constants (GHz): 0.342, 0.211, 0.191